Calculated isomers (isolated molecules, 298.15 K)

C10H13F2OP (±0.2 kcal/mol):

isomer: ΔH relative to the lowest isomer listed (kcal/mol)
C[P@](CF)c1ccccc1C[C@@H](O)F: 0.0
C[P@](CF)c1ccccc1C[C@H](O)F: 0.5

C5H5NOS (±0.4 kcal/mol):

N#CCCC(=S)C=O: 0.0
N#CCCC(S)=C=O: 1.0
C=C[C@H](C=O)SC#N: 10.9
C#CC(=S)CC(N)=O: 16.8
C[S@](=O)[C@@H]1C=C1C#N: 57.5

C5H8OS (±0.17 kcal/mol):

C=CCS/C=C\O: 0.0
C=CCS/C=C/O: 3.7

C6H15BO4Si (±0.5 kcal/mol):

C[Si](C)(C)[C@H](CB(O)O)C(=O)O: 0.0
C[Si](C)(C)CC(=O)OCB(O)O: 9.2
C[Si](C)(C)OB(O)[C@H]1CCOO1: 59.6